Calculated conformers (gas phase, atoms numbered as in the SMILES, hydrogens last, ±0.004 eV)

**CC(=O)[C@H](O)C(=O)OCC(F)(F)F**

conformer	shape	energy above the lowest (eV)
1	C1-C2-C4-O5 -174°; C2-C4-O5-H18 -9°; C2-C4-C6-O7 -90°; C4-C6-O8-C9 -174°; C6-O8-C9-C10 100°; hydrogen bond O5-H···O3 1.97 Å	0.000
2	C1-C2-C4-O5 -168°; C2-C4-O5-H18 -14°; C2-C4-C6-O7 -81°; C4-C6-O8-C9 -179°; C6-O8-C9-C10 179°; hydrogen bond O5-H···O3 2.00 Å	0.022
3	C1-C2-C4-O5 34°; C2-C4-O5-H18 -114°; C2-C4-C6-O7 113°; C4-C6-O8-C9 173°; C6-O8-C9-C10 -99°; hydrogen bond O5-H···O7 2.06 Å	0.053
4	C1-C2-C4-O5 31°; C2-C4-O5-H18 -116°; C2-C4-C6-O7 114°; C4-C6-O8-C9 178°; C6-O8-C9-C10 176°; hydrogen bond O5-H···O7 2.06 Å	0.072

**C[Si](C)(CC(N)=O)ON(c1cc[nH]c1)[Si](C)(C)C**

conformer	shape	energy above the lowest (eV)
1	C1-Si2-C4-C5 -23°; Si2-C4-C5-N6 -101°; C4-C5-N6-H27 14°; C1-Si2-O8-N9 61°; Si2-O8-N9-C10 106°	0.000
2	C1-Si2-C4-C5 -23°; Si2-C4-C5-N6 -75°; C4-C5-N6-H27 22°; C1-Si2-O8-N9 67°; Si2-O8-N9-C10 -97°	0.002
3	C1-Si2-C4-C5 -180°; Si2-C4-C5-N6 -69°; C4-C5-N6-H27 21°; C1-Si2-O8-N9 171°; Si2-O8-N9-C10 102°	0.055
4	C1-Si2-C4-C5 47°; Si2-C4-C5-N6 -108°; C4-C5-N6-H27 -179°; C1-Si2-O8-N9 -65°; Si2-O8-N9-C10 -101°	0.097